**Bond strengths (computed, gas phase, 298.15 K, some bonds left out, ±0.02 eV)**

CN(C)CC(N)O

| bond | radicals formed | bond dissociation enthalpy (eV) |
| --- | --- | --- |
| C-N | methyl radical ([CH3]) + C[N]CC(N)O | 3.391 |
| C-C | [CH2]N(C)C + N[CH]O | 3.510 |
| C-N | C[N]C + [CH2]C(N)O | 3.584 |
| C-N | CN(C)C[CH]O + amino radical ([NH2]) | 3.795 |
| C-H | CN(C)C[C](N)O + hydrogen atom ([H]) | 4.025 |
| C-H | [CH2]N(C)CC(N)O + hydrogen atom ([H]) | 4.066 |
| C-H | CN(C)[CH]C(N)O + hydrogen atom ([H]) | 4.085 |
| C-O | CN(C)C[CH]N + hydroxyl radical ([OH]) | 4.093 |
| N-H | CN(C)CC([NH])O + hydrogen atom ([H]) | 4.437 |

CCOC1(F)CCC1

| bond | radicals formed | bond dissociation enthalpy (eV) |
| --- | --- | --- |
| C-O | ethyl radical ([CH2]C) + [O]C1(F)CCC1 | 3.529 |
| C-C | methyl radical ([CH3]) + [CH2]OC1(F)CCC1 | 3.847 |
| C-O | CC[O] + F[C]1CCC1 | 4.166 |
| C-H | C[CH]OC1(F)CCC1 + hydrogen atom ([H]) | 4.166 |
| C-H | CCOC1(F)C[CH]C1 + hydrogen atom ([H]) | 4.369 |
| C-H | CCOC1(F)[CH]CC1 + hydrogen atom ([H]) | 4.405 |
| C-H | [CH2]COC1(F)CCC1 + hydrogen atom ([H]) | 4.455 |
| C-F | CCO[C]1CCC1 + fluorine atom ([F]) | 5.188 |

COC(=N)CN(C)C

| bond | radicals formed | bond dissociation enthalpy (eV) |
| --- | --- | --- |
| C-N | [CH2]C(=N)OC + C[N]C | 3.226 |
| C-N | C[N]CC(=N)OC + methyl radical ([CH3]) | 3.400 |
| C-O | methyl radical ([CH3]) + CN(C)CC(=N)[O] | 3.526 |
| C-C | CO[C]=N + [CH2]N(C)C | 3.776 |
| C-H | COC(=N)[CH]N(C)C + hydrogen atom ([H]) | 3.803 |
| C-H | [CH2]N(C)CC(=N)OC + hydrogen atom ([H]) | 4.023 |
| C-H | [CH2]OC(=N)CN(C)C + hydrogen atom ([H]) | 4.296 |
| C-O | methoxy radical (C[O]) + CN(C)C[C]=N | 4.299 |
| N-H | COC(=[N])CN(C)C + hydrogen atom ([H]) | 4.330 |

CP(C)CCN=[N+]=[N-]

| bond | radicals formed | bond dissociation enthalpy (eV) |
| --- | --- | --- |
| C-N | [CH2]CP(C)C + [N]=[N+]=[N-] | 3.076 |
| C-P | C[P]C + [CH2]CN=[N+]=[N-] | 3.197 |
| C-P | methyl radical ([CH3]) + C[P]CCN=[N+]=[N-] | 3.243 |
| C-C | [CH2]P(C)C + [CH2]N=[N+]=[N-] | 3.306 |
| C-H | CP(C)C[CH]N=[N+]=[N-] + hydrogen atom ([H]) | 3.879 |
| C-H | CP(C)[CH]CN=[N+]=[N-] + hydrogen atom ([H]) | 4.135 |
| C-H | [CH2]P(C)CCN=[N+]=[N-] + hydrogen atom ([H]) | 4.244 |